Electron affinities of radicals (computed, gas phase, 298.15 K, machine-learned potential, ±0.5 kcal/mol)

radical: anion | electron affinity (kcal/mol)
- CCC(O)[CH]C(N)=O: CCC(O)[CH-]C(N)=O | 43.7
- CCC([O])CC1CC1: CCC([O-])CC1CC1 | 45.7
- CCC(O)[CH]C(=O)OC: CCC(O)[CH-]C(=O)OC | 46.2
- CCC(O)[CH]C(=O)O: CCC(O)[CH-]C(=O)O | 49.4
- CCC([O])CC(=O)OC: CCC([O-])CC(=O)OC | 52.1
- CCC(O)CC[O]: CCC(O)CC[O-] | 57.9
- CCC([O])CCO: CCC([O-])CCO | 61.7
- CCC([O])CC(N)=O: CCC([O-])CC(N)=O | 67.1
- CCC(O)CC([NH])=O: CCC(O)CC([NH-])=O | 76.7
- CCC(O)CC([O])=O: CCC(O)CC(=O)[O-] | 89.6
- CC(O)CP([O])(=O)O: CC(O)CP(=O)([O-])O | 105.6